Calculated reaction enthalpies from bond strengths (gas phase, 298.15 K, bond dissociation enthalpies in kcal/mol, from a machine-learned potential, ±0.6 kcal/mol):

NCOC(=O)NCc1ccccc1 + Cl (hydrogen chloride) -> NCOC(=O)NCc1ccc(Cl)cc1 + [H][H] (hydrogen)
Broken: C-H in NCOC(=O)NCc1ccccc1 112.8, Cl-H in Cl (hydrogen chloride) 103.0
Formed: C-Cl in NCOC(=O)NCc1ccc(Cl)cc1 97.1, H-H in [H][H] (hydrogen) 104.1
ΔH = 215.8 - 201.2 = 14.6 kcal/mol

CC(=O)OCNC(=O)c1cccc(S)c1 + N (ammonia) -> CN (methylamine) + O=COCNC(=O)c1cccc(S)c1
Broken: C-C in CC(=O)OCNC(=O)c1cccc(S)c1 95.2, N-H in N (ammonia) 107.2
Formed: C-N in CN (methylamine) 84.2, C-H in O=COCNC(=O)c1cccc(S)c1 99.4
ΔH = 202.4 - 183.6 = 18.8 kcal/mol